## Geometry, calculated (gas phase, Å, at the energy minimum)

29
C9H16O4
H -3.050 -1.475 -3.004
H 2.481 0.372 -0.394
C -3.581 -0.944 -2.217
O -1.768 0.498 -1.855
C 1.566 -2.940 3.186
H -0.059 1.642 0.720
H 1.576 0.873 2.485
H -4.645 -0.938 -2.424
C 0.473 1.043 -0.027
O 1.785 -1.532 3.051
H 0.720 2.649 -1.439
C 1.882 -1.104 1.780
H -1.740 2.386 -1.017
C 1.947 0.969 0.347
H 0.040 0.043 -0.006
H 0.759 1.049 -2.161
H 1.517 -3.126 4.252
C -3.081 0.468 -2.139
C 0.261 1.657 -1.403
H -3.381 -1.458 -1.280
C 2.178 0.373 1.726
H 2.378 1.973 0.323
O 1.769 -1.833 0.828
O -3.747 1.457 -2.307
H 3.219 0.489 2.034
H -1.323 2.315 -2.728
C -1.195 1.815 -1.769
H 2.384 -3.494 2.735
H 0.635 -3.226 2.703

Structure: COC(=O)CCCCCOC(C)=O